Computed heats of reaction (gas phase, 298.15 K, machine-learned potential, ±0.7 kcal/mol)

reaction	type	reaction enthalpy (kcal/mol)	ΔG (kcal/mol)
C=CCCC(C=C)C(F)(F)F + hydrogen chloride, Cl ⇌ C=CCCC(C(C)Cl)C(F)(F)F	addition of hydrogen chloride to the C=C bond	-13.3	-2.2
C=CCCC(C=C)C(F)(F)F + 1,3-butadiene, C=CC=C ⇌ C=CCCC(C1CC=CCC1)C(F)(F)F	Diels-Alder reaction with 1,3-butadiene	-36.4	-21.3
C=CCCC(C=C)C1CCC1 + methane, C ⇌ C=CCCCC=C + methylcyclobutane, CC1CCC1	exchange of groups with methane	5.2	3.2
C=CCCC(C=C)C1CCC1 + 1,3-butadiene, C=CC=C ⇌ C=CCCC(C1CC=CCC1)C1CCC1	Diels-Alder reaction with 1,3-butadiene	-36.6	-21.1